Calculated positions (Å) and forces (eV/Å, ±0.009), a distorted molecule. Atoms in the order of the SMILES, hydrogens last

**OB(O)COCF**

Energy above the relaxed shape: 0.218 eV

13
positions, forces
O 0.897 1.543 0.586 -4.538 3.721 2.001
B -0.444 1.219 0.477 1.142 -0.180 -0.134
O -1.433 1.986 1.011 0.436 0.018 -0.034
C -0.910 -0.093 -0.285 -0.092 0.025 -0.020
O 0.080 -0.641 -1.176 -0.022 0.000 0.006
C 0.879 -1.598 -0.642 0.058 0.025 0.013
F 1.855 -1.028 0.194 -0.007 -0.067 -0.017
H 1.459 0.937 0.270 3.062 -3.552 -1.854
H -1.079 2.745 1.479 -0.018 0.041 0.034
H -1.227 -0.863 0.428 0.001 0.000 0.000
H -1.779 0.130 -0.904 0.004 -0.020 0.001
H 0.334 -2.303 -0.013 -0.013 -0.010 0.006
H 1.415 -2.085 -1.451 -0.013 -0.001 -0.002